**Calculated heats of reaction (isolated molecules, 298.15 K, ±1.8 to 4 kJ/mol)**

| reaction | heat of reaction (kJ/mol) |
| --- | --- |
| NN=Cc1ccc([N+](=O)[O-])cc1 + 3 [H][H] -> NN=Cc1ccc(N)cc1 + 2 O | -457 |
| NN=Cc1ccc([N+](=O)[O-])cc1 + O[N+](=O)[O-] -> NN=Cc1ccc([N+](=O)[O-])cc1[N+](=O)[O-] + O | -102 |
| NN=Cc1ccc([N+](=O)[O-])cc1 + [H][H] -> NNCc1ccc([N+](=O)[O-])cc1 | -52 |
| NN=Cc1ccc([N+](=O)[O-])cc1 + ClCl -> NN=Cc1ccc([N+](=O)[O-])cc1Cl + Cl | -115 |
| NN=Cc1ccc([N+](=O)[O-])cc1 + ClCl -> NN=Cc1ccc([N+](=O)[O-])c(Cl)c1 + Cl | -92 |
| NN=Cc1ccc([N+](=O)[O-])cc1 + C -> C=NN + Cc1ccc([N+](=O)[O-])cc1 | 37 |
| NN=Cc1ccc([N+](=O)[O-])cc1 + O[N+](=O)[O-] -> NN=Cc1ccc([N+](=O)[O-])c([N+](=O)[O-])c1 + O | -80 |
| [C-]#[N+]CB(O)O -> N#CCB(O)O | -104 |
| [C-]#[N+]CB(O)O + ClCl -> [C-]#[N+]C(Cl)B(O)O + Cl | -93 |
| C=Cc1cccc(COC)c1 + O -> COCc1cccc(C(C)O)c1 | -41 |
| C=Cc1cccc(COC)c1 + Cl -> COCc1cccc(CCCl)c1 | -54 |
| C=Cc1cccc(COC)c1 + ClCl -> C=Cc1cccc(COCCl)c1 + Cl | -138 |
| C=Cc1cccc(COC)c1 + O[N+](=O)[O-] -> C=Cc1cc(COC)ccc1[N+](=O)[O-] + O | -113 |
| C=Cc1cccc(COC)c1 + Br -> COCc1cccc(C(C)Br)c1 | -69 |
| C=Cc1cccc(COC)c1 + C=CC=C -> COCc1cccc(C2CC=CCC2)c1 | -157 |
| C=Cc1cccc(COC)c1 + ClCl -> C=Cc1cc(Cl)cc(COC)c1 + Cl | -124 |
| C=Cc1cccc(COC)c1 + ClCl -> C=Cc1cccc(C(Cl)OC)c1 + Cl | -140 |
| COC(N)C(=O)NCCO -> C=CNC(=O)C(N)OC + O | 30 |
| COC(N)C(=O)NCCO + O -> COC(N)C(=O)O + NCCO | 42 |
| COC(N)C(=O)NCCO + C -> CCNC(=O)C(N)OC + CO | 31 |
| COC(N)C(=O)NCCO + ClCl -> NC(OCCl)C(=O)NCCO + Cl | -127 |
| COC(N)C(=O)NCCO -> COC(N)C(=O)NCC=O + [H][H] | 80 |
| COC(N)C(=O)NCCO + ClCl -> COC(N)C(=O)NCC(O)Cl + Cl | -149 |
| COC(N)C(=O)NCCO + C -> CC(=O)NCCO + COCN | 23 |
| CC(C)c1cccc2cc(N(C)C)[nH]c12 + ClCl -> CN(C)c1cc2cccc(C(C)(C)Cl)c2[nH]1 + Cl | -141 |
| CC(C)c1cccc2cc(N(C)C)[nH]c12 + ClCl -> CC(C)c1cccc2c(Cl)c(N(C)C)[nH]c12 + Cl | -109 |
| CC(C)c1cccc2cc(N(C)C)[nH]c12 + ClCl -> CC(CCl)c1cccc2cc(N(C)C)[nH]c12 + Cl | -125 |
| CC(C)c1cccc2cc(N(C)C)[nH]c12 + O[N+](=O)[O-] -> CC(C)c1cccc2c([N+](=O)[O-])c(N(C)C)[nH]c12 + O | -123 |
| CC(C)c1cccc2cc(N(C)C)[nH]c12 + ClCl -> CC(C)c1ccc(Cl)c2cc(N(C)C)[nH]c12 + Cl | -129 |
| CC(C)c1cccc2cc(N(C)C)[nH]c12 + O[N+](=O)[O-] -> CC(C)c1c([N+](=O)[O-])ccc2cc(N(C)C)[nH]c12 + O | -123 |
| CC(C)c1cccc2cc(N(C)C)[nH]c12 + C -> CC + CCc1cccc2cc(N(C)C)[nH]c12 | 13 |
| NCNC(=O)c1cccc(Cl)c1 + C -> Cc1cccc(Cl)c1 + NCNC=O | 34 |
| NCNC(=O)c1cccc(Cl)c1 + O -> NCN + O=C(O)c1cccc(Cl)c1 | 25 |
| NCNC(=O)c1cccc(Cl)c1 + ClCl -> NCNC(=O)c1ccc(Cl)c(Cl)c1 + Cl | -113 |
| NCNC(=O)c1cccc(Cl)c1 + ClCl -> NC(Cl)NC(=O)c1cccc(Cl)c1 + Cl | -131 |
| NCNC(=O)c1cccc(Cl)c1 + O[N+](=O)[O-] -> NCNC(=O)c1cccc(Cl)c1[N+](=O)[O-] + O | -91 |
| NCNC(=O)c1cccc(Cl)c1 + O[N+](=O)[O-] -> NCNC(=O)c1ccc([N+](=O)[O-])c(Cl)c1 + O | -94 |
| NCNC(=O)c1cccc(Cl)c1 + ClCl -> NCNC(=O)c1cccc(Cl)c1Cl + Cl | -103 |